# Calculated deprotonation enthalpies (isolated molecules, 298.15 K, from a machine-learned potential, ±0.02 eV)

## C=NC(=O)CC(C)=O

ion formed: atom; deprotonation enthalpy (eV)
- C=NC(=O)[CH-]C(C)=O: C; 14.617
- C=NC(=O)CC([CH2-])=O: C; 15.396

## C#CNC(=S)NS(C)=O

- C#C[N-]C(=S)NS(C)=O: N; 14.034
- C#CNC(=S)[N-]S(C)=O: N; 14.050
- [C-]#CNC(=S)NS(C)=O: C; 15.318

## CN(C)CNCCO

- CN(C)CNCC[O-]: O; 16.153
- CN(C)C[N-]CCO: N; 16.418